Bond strengths, calculated (isolated molecules, 298.15 K, from a machine-learned potential, ±2 kJ/mol)

**O=C(O)c1cscn1**

bond  radicals formed                         bond dissociation enthalpy (kJ/mol)
C-H   O=C(O)c1[c]scn1 + hydrogen atom ([H])   507
C-H   O=C(O)c1cs[c]n1 + hydrogen atom ([H])   473
O-H   [O]C(=O)c1cscn1 + hydrogen atom ([H])   466
C-O   O=[C]c1cscn1 + hydroxyl radical ([OH])  463
C-C   O=[C]O + [c]1cscn1                      452

**O=C(CCO)c1cccc(F)c1**

bond  radicals formed                                   bond dissociation enthalpy (kJ/mol)
C-F   O=C(CCO)c1c[c]ccc1 + fluorine atom ([F])          528
C-H   O=C(CCO)c1cc[c]c(F)c1 + hydrogen atom ([H])       483
C-H   O=C(CCO)c1[c]c(F)ccc1 + hydrogen atom ([H])       480
C-H   O=C(CCO)c1c[c]cc(F)c1 + hydrogen atom ([H])       474
C-H   O=C(CCO)c1[c]ccc(F)c1 + hydrogen atom ([H])       473
O-H   [O]CCC(=O)c1cccc(F)c1 + hydrogen atom ([H])       450
C-C   O=[C]CCO + Fc1c[c]ccc1                            414
C-O   [CH2]CC(=O)c1cccc(F)c1 + hydroxyl radical ([OH])  403
C-H   O=C(C[CH]O)c1cccc(F)c1 + hydrogen atom ([H])      398
C-H   O=C([CH]CO)c1cccc(F)c1 + hydrogen atom ([H])      393
C-C   O=[C]c1cccc(F)c1 + [CH2]CO                        365
C-C   [CH2]C(=O)c1cccc(F)c1 + [CH2]O                    349